**Conformers of OCO[SiH2]Cc1ccccc1, computed (isolated molecules, atoms numbered as in the SMILES, hydrogens last, ±0.004 eV)**

conformer: shape | energy above the lowest (eV)
1: H12-O1-C2-O3 61°; O1-C2-O3-Si4 59°; C2-O3-Si4-C5 -71°; O3-Si4-C5-C6 -44°; Si4-C5-C6-C7 113° | 0.000
2: H12-O1-C2-O3 -67°; O1-C2-O3-Si4 -65°; C2-O3-Si4-C5 82°; O3-Si4-C5-C6 176°; Si4-C5-C6-C7 86° | 0.010
3: H12-O1-C2-O3 62°; O1-C2-O3-Si4 90°; C2-O3-Si4-C5 92°; O3-Si4-C5-C6 -55°; Si4-C5-C6-C7 91° | 0.025
4: H12-O1-C2-O3 -66°; O1-C2-O3-Si4 -63°; C2-O3-Si4-C5 -150°; O3-Si4-C5-C6 64°; Si4-C5-C6-C7 94° | 0.028
5: H12-O1-C2-O3 69°; O1-C2-O3-Si4 44°; C2-O3-Si4-C5 43°; O3-Si4-C5-C6 56°; Si4-C5-C6-C7 69° | 0.031